Enthalpies of homolysis (computed, isolated molecules, 298.15 K, from a machine-learned potential, ±0.02 eV):

CC(=O)Oc1cc(Br)cc(-c2ccccc2)c1:

bond: radicals formed, enthalpy of homolysis (eV)
- C-C: [CH3] + O=[C]Oc1cc(Br)cc(-c2ccccc2)c1, 4.061
- C-O: C[C]=O + [O]c1cc(Br)cc(-c2ccccc2)c1, 3.343
- C-O: CC([O])=O + Brc1c[c]cc(-c2ccccc2)c1, 4.330
- C-Br: CC(=O)Oc1c[c]cc(-c2ccccc2)c1 + [Br], 3.556
- C-C: CC(=O)Oc1c[c]cc(Br)c1 + [c]1ccccc1, 5.148
- C-H: [CH2]C(=O)Oc1cc(Br)cc(-c2ccccc2)c1 + [H], 4.287
- C-H: CC(=O)Oc1[c]c(Br)cc(-c2ccccc2)c1 + [H], 4.996
- C-H: CC(=O)Oc1cc(Br)[c]c(-c2ccccc2)c1 + [H], 4.966
- C-H: CC(=O)Oc1cc(Br)cc(-c2[c]cccc2)c1 + [H], 4.898
- C-H: CC(=O)Oc1cc(Br)cc(-c2c[c]ccc2)c1 + [H], 4.890
- C-H: CC(=O)Oc1cc(Br)cc(-c2cc[c]cc2)c1 + [H], 4.902
- C-H: CC(=O)Oc1[c]c(-c2ccccc2)cc(Br)c1 + [H], 4.929

O=c1ccoc(-c2ccc(F)cc2)c1:

- C-C: O=c1c[c]occ1 + Fc1cc[c]cc1, 5.218
- C-F: O=c1ccoc(-c2cc[c]cc2)c1 + [F], 5.483
- C-H: O=c1[c]coc(-c2ccc(F)cc2)c1 + [H], 5.061
- C-H: O=c1c[c]oc(-c2ccc(F)cc2)c1 + [H], 4.882
- C-H: O=c1ccoc(-c2[c]cc(F)cc2)c1 + [H], 4.884
- C-H: O=c1ccoc(-c2c[c]c(F)cc2)c1 + [H], 5.013
- C-H: O=c1[c]c(-c2ccc(F)cc2)occ1 + [H], 4.994

COC(O)(CS(C)(=O)=O)C(F)F:

- C-O: [CH3] + CS(=O)(=O)CC([O])(O)C(F)F, 3.811
- C-O: C[O] + CS(=O)(=O)C[C](O)C(F)F, 3.722
- C-O: CO[C](CS(C)(=O)=O)C(F)F + [OH], 4.316
- C-C: CO[C](O)C(F)F + [CH2]S(C)(=O)=O, 4.014
- C-S: [CH2]C(O)(OC)C(F)F + C[S](=O)=O, 3.236
- C-S: COC(O)(C[S](=O)=O)C(F)F + [CH3], 3.196
- C-C: CO[C](O)CS(C)(=O)=O + F[CH]F, 3.828
- C-F: COC(O)([CH]F)CS(C)(=O)=O + [F], 5.290
- C-H: [CH2]OC(O)(CS(C)(=O)=O)C(F)F + [H], 4.219
- O-H: COC([O])(CS(C)(=O)=O)C(F)F + [H], 4.929
- C-H: COC(O)([CH]S(C)(=O)=O)C(F)F + [H], 4.518
- C-H: [CH2]S(=O)(=O)CC(O)(OC)C(F)F + [H], 4.542
- C-H: COC(O)(CS(C)(=O)=O)[C](F)F + [H], 4.427

O=[N+]([O-])c1ccc(C2CCN2)cc1:

- C-C: O=[N+]([O-])c1cc[c]cc1 + [CH]1CCN1, 4.433
- C-H: O=[N+]([O-])c1[c]cc(C2CCN2)cc1 + [H], 4.990
- C-H: O=[N+]([O-])c1c[c]c(C2CCN2)cc1 + [H], 4.909
- C-H: O=[N+]([O-])c1ccc([C]2CCN2)cc1 + [H], 3.413
- C-H: O=[N+]([O-])c1ccc(C2[CH]CN2)cc1 + [H], 4.433
- C-H: O=[N+]([O-])c1ccc(C2C[CH]N2)cc1 + [H], 4.109
- N-H: O=[N+]([O-])c1ccc(C2CC[N]2)cc1 + [H], 4.148
- C-N: O=[N+][O-] + [c]1ccc(C2CCN2)cc1, 3.229